Calculated vibrations (isolated molecules, harmonic):

NC(=O)C(=O)C(=O)CCl, C4H4ClNO3

Vibrational wavenumbers, cm⁻¹: 48, 64, 75, 132, 182, 282, 308, 349, 365, 427, 503, 546, 616, 648, 664, 796, 842, 925, 1042, 1098, 1151, 1249, 1280, 1409, 1448, 1612, 1767, 1784, 1789, 3104, 3181, 3596, 3737
Zero-point energy: 221.4 kJ/mol
Entropy at 298.15 K (vibrations below 60 cm^-1 counted as 60): 408.7 J/(mol K)
Rotational constants (GHz): 1.698, 1.163, 0.953

NC(=O)C(=O)C(=O)CO, C4H5NO4

Vibrational wavenumbers, cm⁻¹: 47, 65, 96, 157, 184, 280, 319, 371, 401, 483, 488, 561, 581, 632, 660, 675, 819, 948, 1047, 1099, 1115, 1215, 1229, 1364, 1414, 1432, 1472, 1611, 1757, 1776, 1790, 3048, 3106, 3590, 3732, 3770
Zero-point energy: 259.2 kJ/mol
Entropy at 298.15 K (vibrations below 60 cm^-1 counted as 60): 400.1 J/(mol K)
Rotational constants (GHz): 2.263, 1.422, 1.132

NC(=O)C(=O)C(=O)F, C3H2FNO3

Vibrational wavenumbers, cm⁻¹: 35, 77, 144, 209, 308, 336, 376, 460, 485, 622, 633, 728, 767, 831, 1033, 1097, 1238, 1409, 1614, 1782, 1794, 1910, 3598, 3738
Zero-point energy: 150.9 kJ/mol
Entropy at 298.15 K (vibrations below 60 cm^-1 counted as 60): 370.2 J/(mol K)
Rotational constants (GHz): 3.466, 1.614, 1.345

NC(=O)C(=O)C(=O)Oc1ccccc1, C9H7NO4

Vibrational wavenumbers, cm⁻¹: 21, 25, 47, 65, 99, 151, 178, 263, 307, 315, 344, 415, 418, 458, 494, 506, 548, 622, 636, 646, 701, 745, 767, 795, 845, 851, 874, 938, 984, 1005, 1019, 1044, 1057, 1094, 1100, 1173, 1182, 1218, 1296, 1324, 1348, 1407, 1492, 1528, 1611, 1643, 1651, 1775, 1788, 1827, 3189, 3198, 3206, 3212, 3217, 3598, 3739
Zero-point energy: 394.8 kJ/mol
Entropy at 298.15 K (vibrations below 60 cm^-1 counted as 60): 473.3 J/(mol K)
Rotational constants (GHz): 1.902, 0.360, 0.327

NC(=O)C(=O)C(=O)c1ccc(F)cc1, C9H6FNO3

Vibrational wavenumbers, cm⁻¹: 22, 36, 56, 107, 119, 154, 233, 281, 293, 317, 344, 384, 419, 429, 482, 493, 520, 601, 635, 642, 655, 705, 771, 815, 833, 837, 866, 919, 969, 996, 1032, 1090, 1116, 1136, 1177, 1274, 1307, 1325, 1340, 1404, 1446, 1551, 1611, 1639, 1652, 1732, 1762, 1786, 3199, 3207, 3222, 3223, 3598, 3739
Zero-point energy: 361.9 kJ/mol
Entropy at 298.15 K (vibrations below 60 cm^-1 counted as 60): 467.6 J/(mol K)
Rotational constants (GHz): 1.657, 0.348, 0.327

NC(=O)C(=O)CC(=O)O, C4H5NO4

Vibrational wavenumbers, cm⁻¹: 33, 63, 81, 136, 255, 309, 349, 387, 434, 497, 547, 582, 607, 649, 670, 741, 812, 916, 958, 1095, 1141, 1181, 1236, 1304, 1403, 1421, 1446, 1609, 1773, 1791, 1818, 3086, 3147, 3604, 3746, 3768
Zero-point energy: 260.7 kJ/mol
Entropy at 298.15 K (vibrations below 60 cm^-1 counted as 60): 397.3 J/(mol K)
Rotational constants (GHz): 2.876, 1.176, 1.015